## Calculated vibrations of CC(=O)N[C@@H](O)Cc1c(NN)nc(Br)c(O)c1[N+](=O)[O-], C9H12BrN5O5 (isolated molecules, harmonic)

Harmonic vibrations (cm^-1): 24, 40, 49, 56, 73, 87, 98, 117, 125, 142, 161, 173, 184, 186, 221, 242, 252, 280, 299, 323, 372, 379, 393, 410, 429, 443, 488, 508, 522, 577, 610, 622, 634, 652, 672, 692, 718, 742, 756, 783, 814, 884, 891, 934, 948, 993, 1014, 1023, 1065, 1080, 1124, 1139, 1188, 1220, 1246, 1264, 1287, 1309, 1336, 1352, 1375, 1381, 1400, 1409, 1411, 1445, 1448, 1480, 1483, 1499, 1507, 1555, 1575, 1604, 1619, 1664, 1706, 1721, 3030, 3059, 3060, 3108, 3139, 3162, 3463, 3540, 3550, 3580, 3674, 3745
Zero-point energy: 148.7 kcal/mol
Entropy at 298.15 K (vibrations below 60 cm^-1 counted as 60): 622.0 J/(mol K)
Rotational constants (GHz): 0.398, 0.166, 0.140